Enthalpies of homolysis (computed, isolated molecules, 298.15 K, ±0.02 eV)

N#CCOC(=O)c1cccc(Br)c1:

bond: radicals formed; enthalpy of homolysis (eV)
- C-C: [C]#N + [CH2]OC(=O)c1cccc(Br)c1; 4.939
- C-O: [CH2]C#N + [O]C(=O)c1cccc(Br)c1; 3.335
- C-O: N#CC[O] + O=[C]c1cccc(Br)c1; 4.366
- C-C: N#CCO[C]=O + Brc1c[c]ccc1; 4.729
- C-Br: N#CCOC(=O)c1c[c]ccc1 + [Br]; 3.541
- C-H: N#C[CH]OC(=O)c1cccc(Br)c1 + [H]; 3.922
- C-H: N#CCOC(=O)c1[c]ccc(Br)c1 + [H]; 4.974
- C-H: N#CCOC(=O)c1c[c]cc(Br)c1 + [H]; 4.917
- C-H: N#CCOC(=O)c1cc[c]c(Br)c1 + [H]; 4.957
- C-H: N#CCOC(=O)c1[c]c(Br)ccc1 + [H]; 4.996

N#CCOC(=O)c1cccc(C(=O)O)c1:

- C-C: [C]#N + [CH2]OC(=O)c1cccc(C(=O)O)c1; 4.938
- C-O: [CH2]C#N + [O]C(=O)c1cccc(C(=O)O)c1; 3.332
- C-O: N#CC[O] + O=[C]c1cccc(C(=O)O)c1; 4.369
- C-C: N#CCO[C]=O + O=C(O)c1c[c]ccc1; 4.746
- C-C: N#CCOC(=O)c1c[c]ccc1 + O=[C]O; 4.620
- C-O: N#CCOC(=O)c1cccc([C]=O)c1 + [OH]; 4.775
- C-H: N#C[CH]OC(=O)c1cccc(C(=O)O)c1 + [H]; 3.923
- C-H: N#CCOC(=O)c1[c]ccc(C(=O)O)c1 + [H]; 4.955
- C-H: N#CCOC(=O)c1c[c]cc(C(=O)O)c1 + [H]; 4.928
- C-H: N#CCOC(=O)c1cc[c]c(C(=O)O)c1 + [H]; 4.959
- O-H: N#CCOC(=O)c1cccc(C([O])=O)c1 + [H]; 4.786
- C-H: N#CCOC(=O)c1[c]c(C(=O)O)ccc1 + [H]; 4.994

N#CCOC(=O)c1cccc(C=O)c1:

- C-C: [C]#N + [CH2]OC(=O)c1cccc(C=O)c1; 4.936
- C-O: [CH2]C#N + [O]C(=O)c1cccc(C=O)c1; 3.336
- C-O: N#CC[O] + O=[C]c1cccc(C=O)c1; 4.372
- C-C: N#CCO[C]=O + O=Cc1c[c]ccc1; 4.738
- C-C: N#CCOC(=O)c1c[c]ccc1 + [CH]=O; 4.280
- C-H: N#C[CH]OC(=O)c1cccc(C=O)c1 + [H]; 3.945
- C-H: N#CCOC(=O)c1[c]ccc(C=O)c1 + [H]; 4.952
- C-H: N#CCOC(=O)c1c[c]cc(C=O)c1 + [H]; 4.920
- C-H: N#CCOC(=O)c1cc[c]c(C=O)c1 + [H]; 4.945
- C-H: N#CCOC(=O)c1cccc([C]=O)c1 + [H]; 3.966
- C-H: N#CCOC(=O)c1[c]c(C=O)ccc1 + [H]; 4.974

N#CCOC(=O)c1cccc(CN)c1:

- C-C: [C]#N + [CH2]OC(=O)c1cccc(CN)c1; 4.954
- C-O: [CH2]C#N + NCc1cccc(C([O])=O)c1; 3.318
- C-O: N#CC[O] + NCc1cccc([C]=O)c1; 4.367
- C-C: N#CCO[C]=O + NCc1c[c]ccc1; 4.782
- C-C: N#CCOC(=O)c1c[c]ccc1 + [CH2]N; 4.168
- C-N: [CH2]c1cccc(C(=O)OCC#N)c1 + [NH2]; 3.199
- C-H: N#C[CH]OC(=O)c1cccc(CN)c1 + [H]; 3.906
- C-H: N#CCOC(=O)c1[c]ccc(CN)c1 + [H]; 4.947
- C-H: N#CCOC(=O)c1c[c]cc(CN)c1 + [H]; 4.897
- C-H: N#CCOC(=O)c1cc[c]c(CN)c1 + [H]; 4.907
- C-H: N#CCOC(=O)c1cccc([CH]N)c1 + [H]; 3.467
- N-H: N#CCOC(=O)c1cccc(C[NH])c1 + [H]; 4.339
- C-H: N#CCOC(=O)c1[c]c(CN)ccc1 + [H]; 4.933

N#CCOC(=O)c1cccc(Cl)c1:

- C-C: [C]#N + [CH2]OC(=O)c1cccc(Cl)c1; 4.939
- C-O: [CH2]C#N + [O]C(=O)c1cccc(Cl)c1; 3.333
- C-O: N#CC[O] + O=[C]c1cccc(Cl)c1; 4.367
- C-C: N#CCO[C]=O + Clc1c[c]ccc1; 4.733
- C-Cl: N#CCOC(=O)c1c[c]ccc1 + [Cl]; 4.185
- C-H: N#C[CH]OC(=O)c1cccc(Cl)c1 + [H]; 3.922
- C-H: N#CCOC(=O)c1[c]ccc(Cl)c1 + [H]; 4.975
- C-H: N#CCOC(=O)c1c[c]cc(Cl)c1 + [H]; 4.921
- C-H: N#CCOC(=O)c1cc[c]c(Cl)c1 + [H]; 4.976
- C-H: N#CCOC(=O)c1[c]c(Cl)ccc1 + [H]; 5.018

N#CCOC(=O)c1cccc(F)c1:

- C-C: [C]#N + [CH2]OC(=O)c1cccc(F)c1; 4.940
- C-O: [CH2]C#N + [O]C(=O)c1cccc(F)c1; 3.333
- C-O: N#CC[O] + O=[C]c1cccc(F)c1; 4.368
- C-C: N#CCO[C]=O + Fc1c[c]ccc1; 4.739
- C-F: N#CCOC(=O)c1c[c]ccc1 + [F]; 5.474
- C-H: N#C[CH]OC(=O)c1cccc(F)c1 + [H]; 3.920
- C-H: N#CCOC(=O)c1[c]ccc(F)c1 + [H]; 4.987
- C-H: N#CCOC(=O)c1c[c]cc(F)c1 + [H]; 4.927
- C-H: N#CCOC(=O)c1cc[c]c(F)c1 + [H]; 5.009
- C-H: N#CCOC(=O)c1[c]c(F)ccc1 + [H]; 5.057

N#CCOC(=O)c1cccc(O)c1:

- C-C: [C]#N + [CH2]OC(=O)c1cccc(O)c1; 4.946
- C-O: [CH2]C#N + [O]C(=O)c1cccc(O)c1; 3.328
- C-O: N#CC[O] + O=[C]c1cccc(O)c1; 4.367
- C-C: N#CCO[C]=O + Oc1c[c]ccc1; 4.770
- C-O: N#CCOC(=O)c1c[c]ccc1 + [OH]; 4.859
- C-H: N#C[CH]OC(=O)c1cccc(O)c1 + [H]; 3.913
- C-H: N#CCOC(=O)c1[c]ccc(O)c1 + [H]; 4.985
- C-H: N#CCOC(=O)c1c[c]cc(O)c1 + [H]; 4.914
- C-H: N#CCOC(=O)c1cc[c]c(O)c1 + [H]; 4.942
- O-H: N#CCOC(=O)c1cccc([O])c1 + [H]; 3.898
- C-H: N#CCOC(=O)c1[c]c(O)ccc1 + [H]; 4.975

N#CCOC(=O)c1cccc([N+](=O)[O-])c1:

- C-C: [C]#N + [CH2]OC(=O)c1cccc([N+](=O)[O-])c1; 4.920
- C-O: [CH2]C#N + [O]C(=O)c1cccc([N+](=O)[O-])c1; 3.348
- C-O: N#CC[O] + O=[C]c1cccc([N+](=O)[O-])c1; 4.372
- C-C: N#CCO[C]=O + O=[N+]([O-])c1c[c]ccc1; 4.716
- C-H: N#C[CH]OC(=O)c1cccc([N+](=O)[O-])c1 + [H]; 3.937
- C-H: N#CCOC(=O)c1[c]ccc([N+](=O)[O-])c1 + [H]; 4.976
- C-H: N#CCOC(=O)c1c[c]cc([N+](=O)[O-])c1 + [H]; 4.946
- C-H: N#CCOC(=O)c1cc[c]c([N+](=O)[O-])c1 + [H]; 5.025
- C-H: N#CCOC(=O)c1[c]c([N+](=O)[O-])ccc1 + [H]; 5.060
- C-N: N#CCOC(=O)c1c[c]ccc1 + O=[N+][O-]; 3.127